# Proton affinities, computed (gas phase, 298.15 K, from a machine-learned potential, ±2 kJ/mol)

## ClCC1NC1c1ccco1

ion formed: atom | proton affinity (kJ/mol)
- ClCC1[NH2+]C1c1ccco1: N | 927

## FC(F)(F)C1NC1Br

- FC(F)(F)C1[NH2+]C1Br: N | 828

## FC(F)(F)OC1NC1[SiH3]

- FC(F)(F)OC1[NH2+]C1[SiH3]: N | 880
- FC(F)(F)[OH+]C1NC1[SiH3]: O | 709

## FC(F)(F)c1ccc(C2NC2Br)cc1

- FC(F)(F)c1ccc(C2[NH2+]C2Br)cc1: N | 869

## FC(F)C1NC1Oc1ccccc1

- FC(F)C1[NH2+]C1Oc1ccccc1: N | 890
- FC(F)C1NC1[OH+]c1ccccc1: O | 777

## FC1NC1[SiH3]

- FC1[NH2+]C1[SiH3]: N | 877

## Fc1ccc(C2NC2Cc2ccccc2)cc1

- Fc1ccc(C2[NH2+]C2Cc2ccccc2)cc1: N | 952

## Fc1ccc(C2NC2S)cc1

- Fc1ccc(C2[NH2+]C2S)cc1: N | 906
- Fc1ccc(C2NC2[SH2+])cc1: S | 800